## Computed conformers (gas phase, atoms numbered as in the SMILES, hydrogens last, from a machine-learned potential, ±0.1 kcal/mol)

### NCN[C@H]([SiH3])C(=O)O

conformer	shape	ΔE (kcal/mol)
1	H9-N1-C2-N3 -171°; N1-C2-N3-C4 71°; C2-N3-C4-Si5 -161°; N3-C4-C6-O7 16°; C4-C6-O8-H18 -177°	0.00
2	H9-N1-C2-N3 70°; N1-C2-N3-C4 180°; C2-N3-C4-Si5 -166°; N3-C4-C6-O7 21°; C4-C6-O8-H18 -177°	0.26
3	H9-N1-C2-N3 163°; N1-C2-N3-C4 -86°; C2-N3-C4-Si5 -153°; N3-C4-C6-O7 153°; C4-C6-O8-H18 -4°; hydrogen bond O8-H···N1 1.74 Å	0.92
4	H9-N1-C2-N3 -93°; N1-C2-N3-C4 -67°; C2-N3-C4-Si5 -149°; N3-C4-C6-O7 141°; C4-C6-O8-H18 -5°; hydrogen bond O8-H···N1 1.74 Å	1.48
5	H9-N1-C2-N3 -73°; N1-C2-N3-C4 -68°; C2-N3-C4-Si5 -93°; N3-C4-C6-O7 169°; C4-C6-O8-H18 1°; hydrogen bond O8-H···N3 1.93 Å	1.77

### NN[C@H](B(O)O)C(=O)O

conformer	shape	ΔE (kcal/mol)
1	H10-N1-N2-C3 -79°; N1-N2-C3-B4 -142°; N2-C3-B4-O5 21°; C3-B4-O5-H14 179°; C3-B4-O6-H15 5°; hydrogen bond O6-H···O8 2.04 Å	0.00
2	H10-N1-N2-C3 -84°; N1-N2-C3-B4 -164°; N2-C3-B4-O5 -164°; C3-B4-O5-H14 2°; C3-B4-O6-H15 0°	1.20
3	H10-N1-N2-C3 -84°; N1-N2-C3-B4 -166°; N2-C3-B4-O5 -160°; C3-B4-O5-H14 -178°; C3-B4-O6-H15 -2°	1.56

### NN[C@H](C(=O)O)c1ccc(F)cc1

conformer	shape	ΔE (kcal/mol)
1	H14-N1-N2-C3 -154°; N1-N2-C3-C4 -55°; N2-C3-C4-O5 -26°; C3-C4-O6-H18 178°; N2-C3-C7-C8 -102°	0.00
2	H14-N1-N2-C3 -34°; N1-N2-C3-C4 -68°; N2-C3-C4-O5 -16°; C3-C4-O6-H18 177°; N2-C3-C7-C8 52°	1.91
3	H14-N1-N2-C3 -40°; N1-N2-C3-C4 64°; N2-C3-C4-O5 -18°; C3-C4-O6-H18 180°; N2-C3-C7-C8 106°; hydrogen bond N1-H···O5 2.26 Å	2.33
4	H14-N1-N2-C3 161°; N1-N2-C3-C4 -71°; N2-C3-C4-O5 -140°; C3-C4-O6-H18 -3°; N2-C3-C7-C8 -117°	2.54
5	H14-N1-N2-C3 79°; N1-N2-C3-C4 62°; N2-C3-C4-O5 144°; C3-C4-O6-H18 0°; N2-C3-C7-C8 137°	3.13

### NN[C@H](C(=O)O)c1ccncc1

conformer	shape	ΔE (kcal/mol)
1	H13-N1-N2-C3 -154°; N1-N2-C3-C4 -57°; N2-C3-C4-O5 -24°; C3-C4-O6-H17 178°; N2-C3-C7-C8 77°	0.00
2	H13-N1-N2-C3 156°; N1-N2-C3-C4 176°; N2-C3-C4-O5 -35°; C3-C4-O6-H17 176°; N2-C3-C7-C8 67°	1.70
3	H13-N1-N2-C3 83°; N1-N2-C3-C4 -68°; N2-C3-C4-O5 -14°; C3-C4-O6-H17 177°; N2-C3-C7-C8 -131°	2.08
4	H13-N1-N2-C3 152°; N1-N2-C3-C4 62°; N2-C3-C4-O5 6°; C3-C4-O6-H17 -177°; N2-C3-C7-C8 -91°	2.09
5	H13-N1-N2-C3 159°; N1-N2-C3-C4 -159°; N2-C3-C4-O5 -160°; C3-C4-O6-H17 -4°; N2-C3-C7-C8 -95°	2.74

### NN[C@H](CO)C(=O)O

conformer	shape	ΔE (kcal/mol)
1	H9-N1-N2-C3 85°; N1-N2-C3-C4 67°; N2-C3-C4-O5 -76°; C3-C4-O5-H15 50°; N2-C3-C6-O7 -60°; hydrogen bond O8-H···O5 1.77 Å	0.00
2	H9-N1-N2-C3 -91°; N1-N2-C3-C4 171°; N2-C3-C4-O5 -57°; C3-C4-O5-H15 -56°; N2-C3-C6-O7 37°	0.80
3	H9-N1-N2-C3 80°; N1-N2-C3-C4 -167°; N2-C3-C4-O5 61°; C3-C4-O5-H15 -177°; N2-C3-C6-O7 140°	0.96
4	H9-N1-N2-C3 36°; N1-N2-C3-C4 -77°; N2-C3-C4-O5 -62°; C3-C4-O5-H15 -77°; N2-C3-C6-O7 155°	1.25
5	H9-N1-N2-C3 -162°; N1-N2-C3-C4 -172°; N2-C3-C4-O5 171°; C3-C4-O5-H15 61°; N2-C3-C6-O7 138°; hydrogen bond O5-H···O7 2.02 Å	2.61

### Nc1ccc([C@H](NC(=O)O)C(=O)O)cc1

conformer	shape	ΔE (kcal/mol)
1	H16-N1-C2-C3 26°; C4-C5-C6-N7 73°; C5-C6-N7-C8 177°; C6-N7-C8-O9 -12°; N7-C8-O10-H22 180°	0.00
2	H16-N1-C2-C3 157°; C4-C5-C6-N7 -124°; C5-C6-N7-C8 71°; C6-N7-C8-O9 -173°; N7-C8-O10-H22 179°	1.10
3	H16-N1-C2-C3 -26°; C4-C5-C6-N7 -113°; C5-C6-N7-C8 154°; C6-N7-C8-O9 11°; N7-C8-O10-H22 -177°; hydrogen bond O13-H···O9 1.78 Å	1.15
4	H16-N1-C2-C3 157°; C4-C5-C6-N7 153°; C5-C6-N7-C8 -56°; C6-N7-C8-O9 -10°; N7-C8-O10-H22 177°; hydrogen bond O13-H···O9 1.73 Å	2.29
5	H16-N1-C2-C3 26°; C4-C5-C6-N7 -96°; C5-C6-N7-C8 144°; C6-N7-C8-O9 -15°; N7-C8-O10-H22 179°	3.98